Calculated reaction energies (gas phase, 298.15 K, from a machine-learned potential, ±0.8 kcal/mol)

reaction: heat of reaction (kcal/mol) | ΔG (kcal/mol)
NC(Br)C(Br)C=Cc1ccc([N+](=O)[O-])cc1 → NC=CC=Cc1ccc([N+](=O)[O-])cc1 + bromine, BrBr: 22.7 | 10.7
C=CC=CN + Cc1ccc([N+](=O)[O-])cc1 → NC=CC=Cc1ccc([N+](=O)[O-])cc1 + methane, C: -8.2 | -5.3
NC=CCC(O)c1ccc([N+](=O)[O-])cc1 → NC=CC=Cc1ccc([N+](=O)[O-])cc1 + water, O: 2.7 | -9.2
NC=CC(Br)Cc1ccc([N+](=O)[O-])cc1 → NC=CC=Cc1ccc([N+](=O)[O-])cc1 + hydrogen bromide, Br: 10.1 | -1.4